Enthalpies of homolysis, calculated (isolated molecules, 298.15 K, some bonds left out, machine-learned potential, ±0.5 kcal/mol)

CSc1ccc(CCO)[nH]1

bond	radicals formed	enthalpy of homolysis (kcal/mol)
C-S	methyl radical, [CH3] + OCCc1ccc([S])[nH]1	56.5
C-S	C[S] + OCCc1cc[c][nH]1	93.7
C-C	CSc1cc[c][nH]1 + [CH2]CO	112.1
C-C	[CH2]c1ccc(SC)[nH]1 + [CH2]O	73.5
C-O	[CH2]Cc1ccc(SC)[nH]1 + hydroxyl radical, [OH]	95.8
C-H	[CH2]Sc1ccc(CCO)[nH]1 + hydrogen atom, [H]	94.8
C-H	CSc1[c]cc(CCO)[nH]1 + hydrogen atom, [H]	119.6
C-H	CSc1c[c]c(CCO)[nH]1 + hydrogen atom, [H]	118.8
C-H	CSc1ccc([CH]CO)[nH]1 + hydrogen atom, [H]	85.1
C-H	CSc1ccc(C[CH]O)[nH]1 + hydrogen atom, [H]	96.8
O-H	CSc1ccc(CC[O])[nH]1 + hydrogen atom, [H]	105.1
N-H	CSC1=CC=C(CCO)[N]1 + hydrogen atom, [H]	86.1

c1ccc(CCC2CCCNC2)cc1

bond	radicals formed	enthalpy of homolysis (kcal/mol)
C-C	phenyl radical, [c]1ccccc1 + [CH2]CC1CCCNC1	102.1
C-C	benzyl radical, [CH2]c1ccccc1 + [CH2]C1CCCNC1	77.1
C-C	[CH2]Cc1ccccc1 + [CH]1CCCNC1	89.9
C-H	[c]1ccc(CCC2CCCNC2)cc1 + hydrogen atom, [H]	112.9
C-H	[c]1cccc(CCC2CCCNC2)c1 + hydrogen atom, [H]	112.4
C-H	[c]1ccccc1CCC1CCCNC1 + hydrogen atom, [H]	112.4
C-H	[CH](CC1CCCNC1)c1ccccc1 + hydrogen atom, [H]	87.3
C-H	[CH](Cc1ccccc1)C1CCCNC1 + hydrogen atom, [H]	99.0
C-H	c1ccc(CC[C]2CCCNC2)cc1 + hydrogen atom, [H]	97.0
C-H	[CH]1CCNCC1CCc1ccccc1 + hydrogen atom, [H]	98.5
C-H	[CH]1CNCC(CCc2ccccc2)C1 + hydrogen atom, [H]	99.5
N-H	c1ccc(CCC2CCC[N]C2)cc1 + hydrogen atom, [H]	94.5
C-H	[CH]1NCCCC1CCc1ccccc1 + hydrogen atom, [H]	91.5

CC(S)Cc1ccccc1

bond	radicals formed	enthalpy of homolysis (kcal/mol)
C-C	methyl radical, [CH3] + S[CH]Cc1ccccc1	84.2
C-S	C[CH]Cc1ccccc1 + sulfanyl radical, [SH]	75.1
C-C	C[CH]S + benzyl radical, [CH2]c1ccccc1	72.3
C-C	[CH2]C(C)S + phenyl radical, [c]1ccccc1	102.7
C-H	[CH2]C(S)Cc1ccccc1 + hydrogen atom, [H]	101.4
C-H	C[C](S)Cc1ccccc1 + hydrogen atom, [H]	92.9
S-H	CC([S])Cc1ccccc1 + hydrogen atom, [H]	88.5
C-H	CC(S)[CH]c1ccccc1 + hydrogen atom, [H]	88.1
C-H	CC(S)Cc1[c]cccc1 + hydrogen atom, [H]	112.4
C-H	CC(S)Cc1c[c]ccc1 + hydrogen atom, [H]	112.6
C-H	CC(S)Cc1cc[c]cc1 + hydrogen atom, [H]	112.9

Brc1cc(C2CC2)on1

bond	radicals formed	enthalpy of homolysis (kcal/mol)
C-Br	bromine atom, [Br] + [c]1cc(C2CC2)on1	83.1
C-C	Brc1c[c]on1 + [CH]1CC1	122.2
C-H	Brc1[c]c(C2CC2)on1 + hydrogen atom, [H]	122.6
C-H	Brc1cc([C]2CC2)on1 + hydrogen atom, [H]	99.3
C-H	Brc1cc(C2[CH]C2)on1 + hydrogen atom, [H]	109.2

CCC1CCN(OC)C(=O)C1

bond	radicals formed	enthalpy of homolysis (kcal/mol)
C-C	methyl radical, [CH3] + [CH2]C1CCN(OC)C(=O)C1	89.7
C-C	ethyl radical, [CH2]C + CON1CC[CH]CC1=O	88.2
N-O	CCC1CC[N]C(=O)C1 + methoxy radical, C[O]	60.0
C-O	CCC1CCN([O])C(=O)C1 + methyl radical, [CH3]	58.9
C-H	[CH2]CC1CCN(OC)C(=O)C1 + hydrogen atom, [H]	101.7
C-H	C[CH]C1CCN(OC)C(=O)C1 + hydrogen atom, [H]	99.2
C-H	CC[C]1CCN(OC)C(=O)C1 + hydrogen atom, [H]	97.6
C-H	CCC1[CH]CN(OC)C(=O)C1 + hydrogen atom, [H]	100.2
C-H	CCC1C[CH]N(OC)C(=O)C1 + hydrogen atom, [H]	92.3
C-H	[CH2]ON1CCC(CC)CC1=O + hydrogen atom, [H]	98.6
C-H	CCC1[CH]C(=O)N(OC)CC1 + hydrogen atom, [H]	94.8

CCCNC(=O)c1ccccc1

bond	radicals formed	enthalpy of homolysis (kcal/mol)
C-C	methyl radical, [CH3] + [CH2]CNC(=O)c1ccccc1	90.4
C-C	ethyl radical, [CH2]C + [CH2]NC(=O)c1ccccc1	82.5
C-N	[CH2]CC + [NH]C(=O)c1ccccc1	94.7
C-N	CCC[NH] + O=[C]c1ccccc1	96.1
C-C	CCCN[C]=O + phenyl radical, [c]1ccccc1	100.9
C-H	[CH2]CCNC(=O)c1ccccc1 + hydrogen atom, [H]	101.3
C-H	C[CH]CNC(=O)c1ccccc1 + hydrogen atom, [H]	99.2
C-H	CC[CH]NC(=O)c1ccccc1 + hydrogen atom, [H]	92.9
N-H	CCC[N]C(=O)c1ccccc1 + hydrogen atom, [H]	105.8
C-H	CCCNC(=O)c1[c]cccc1 + hydrogen atom, [H]	110.6
C-H	CCCNC(=O)c1c[c]ccc1 + hydrogen atom, [H]	112.8
C-H	CCCNC(=O)c1cc[c]cc1 + hydrogen atom, [H]	112.8